Conformers, computed (isolated molecules, atoms numbered as in the SMILES, hydrogens last, from a machine-learned potential, ±0.004 eV):

CN(C)[C@H](C[C@@H](OC(F)(F)F)c1ccnnc1)c1ccccc1:

conformer	shape	ΔE (eV)
1	C1-N2-C4-C5 77°; N2-C4-C5-C6 64°; C4-C5-C6-O7 70°; C5-C6-O7-C8 -144°; C6-O7-C8-F9 -55°	0.000
2	C1-N2-C4-C5 -178°; N2-C4-C5-C6 -173°; C4-C5-C6-O7 -180°; C5-C6-O7-C8 -144°; C6-O7-C8-F9 -55°	0.002
3	C1-N2-C4-C5 70°; N2-C4-C5-C6 166°; C4-C5-C6-O7 -46°; C5-C6-O7-C8 -102°; C6-O7-C8-F9 -62°	0.039
4	C1-N2-C4-C5 70°; N2-C4-C5-C6 52°; C4-C5-C6-O7 151°; C5-C6-O7-C8 -146°; C6-O7-C8-F9 -56°	0.069

O=C(O)C/C=N\OC(=O)CCC(=O)O:

conformer	shape	ΔE (eV)
1	O1-C2-O3-H15 -1°; O1-C2-C4-C5 105°; C2-C4-C5-N6 -119°; C5-N6-O7-C8 172°; N6-O7-C8-O9 3°; hydrogen bond O14-H···O1 1.87 Å	0.000
2	O1-C2-O3-H15 1°; O1-C2-C4-C5 2°; C2-C4-C5-N6 -176°; C5-N6-O7-C8 167°; N6-O7-C8-O9 -6°	0.055
3	O1-C2-O3-H15 0°; O1-C2-C4-C5 1°; C2-C4-C5-N6 -179°; C5-N6-O7-C8 173°; N6-O7-C8-O9 -4°	0.057